Reaction energies, calculated (isolated molecules, 298.15 K, ±0.6 kcal/mol):

reaction: type | reaction enthalpy (kcal/mol) | Gibbs energy of reaction (kcal/mol) | log10 K
- CCOc1nnns1 + ClCl = ClCCOc1nnns1 + Cl: chlorination of a saturated carbon | -25.9 | -25.0 | 18.4
- CCOc1nnns1 + C = CC + COc1nnns1: exchange of groups with methane | 6.2 | 5.5 | -4.0
- CCOc1nnns1 + ClCl = CC(Cl)Oc1nnns1 + Cl: chlorination of a saturated carbon | -29.3 | -28.5 | 20.9
- CCOc1nnsn1 + ClCl = CC(Cl)Oc1nnsn1 + Cl: chlorination of a saturated carbon | -30.1 | -29.3 | 21.5
- CCOc1nnsn1 + ClCl = ClCCOc1nnsn1 + Cl: chlorination of a saturated carbon | -25.8 | -25.3 | 18.5
- CCOc1nnsn1 + C = CC + COc1nnsn1: exchange of groups with methane | 6.1 | 5.3 | -3.9